Reaction energies, computed (isolated molecules, 298.15 K, machine-learned potential, ±0.6 kcal/mol)

reaction: type, reaction enthalpy (kcal/mol)
FC(F)(F)OC1CC1Cl + ClCl = FC(F)(F)OC1CC1(Cl)Cl + Cl: chlorination of a saturated carbon, -23.6
FC(F)(F)OC1CC1Cl + [H][H] = CC(Cl)COC(F)(F)F: opening of the three-membered ring with hydrogen, -41.6
COC(=O)c1cccc2c([N+](=O)[O-])nnnc12 + ClCl = O=C(OCCl)c1cccc2c([N+](=O)[O-])nnnc12 + Cl: chlorination of a saturated carbon, -27.7
COC(=O)c1cccc2c([N+](=O)[O-])nnnc12 + ClCl = COC(=O)c1cc(Cl)cc2c([N+](=O)[O-])nnnc12 + Cl: chlorination of the aromatic ring, -27.3
O=C(O)N1CC1 + CN = CNC(=O)N1CC1 + O: condensation of the acid with methylamine, -11.0
O=C(O)N1CC1 + CO = COC(=O)N1CC1 + O: esterification with methanol, -4.8